## Electron affinities of radicals, computed (gas phase, 298.15 K, ±2 kJ/mol)

radical,anion,electron affinity (kJ/mol)
[NH]CCSc1cnns1,[NH-]CCSc1cnns1,155
BrC1=C[N]c2ccccc21,Brc1c[n-]c2ccccc12,258
C1=Nc2cnnnc2[N]1,c1nc2cnnnc2[n-]1,412
O=C[CH]NC(=O)Cc1ccccc1,O=C[CH-]NC(=O)Cc1ccccc1,185
O=CC[N]C(=O)Cc1ccccc1,O=CC[N-]C(=O)Cc1ccccc1,320
O=CCNC(=O)[CH]c1ccccc1,O=CCNC(=O)[CH-]c1ccccc1,197